Calculated conformers (isolated molecules, atoms numbered as in the SMILES, hydrogens last, machine-learned potential, ±0.1 kcal/mol)

C[C@H](NC(=O)c1ncncn1)[C@H]1CCC[C@@H](C#N)S1

conformer	shape	ΔE (kcal/mol)
1	C1-C2-N3-C4 136°; C2-N3-C4-O5 5°; N3-C4-C6-N7 1°; C1-C2-C12-C13 -177°; C2 on C12 axial; C17 on C16 axial	0.00
2	C1-C2-N3-C4 161°; C2-N3-C4-O5 -4°; N3-C4-C6-N7 179°; C1-C2-C12-C13 -66°; C2 on C12 equatorial; C17 on C16 equatorial	0.60
3	C1-C2-N3-C4 82°; C2-N3-C4-O5 3°; N3-C4-C6-N7 -175°; C1-C2-C12-C13 -62°; C2 on C12 equatorial; C17 on C16 equatorial	1.24
4	C1-C2-N3-C4 135°; C2-N3-C4-O5 3°; N3-C4-C6-N7 180°; C1-C2-C12-C13 -178°; C2 on C12 equatorial; C17 on C16 equatorial	1.43
5	C1-C2-N3-C4 -68°; C2-N3-C4-O5 -4°; N3-C4-C6-N7 -1°; C1-C2-C12-C13 172°; C2 on C12 equatorial; C17 on C16 equatorial	2.09

C[C@H](NC(=O)c1ncncn1)[C@@H]1CCC[C@H](C#N)S1

conformer	shape	ΔE (kcal/mol)
1	C1-C2-N3-C4 161°; C2-N3-C4-O5 1°; N3-C4-C6-N7 180°; C1-C2-C12-C13 58°; C2 on C12 equatorial; C17 on C16 equatorial	0.00
2	C1-C2-N3-C4 138°; C2-N3-C4-O5 -1°; N3-C4-C6-N7 -170°; C1-C2-C12-C13 -170°	0.34
3	C1-C2-N3-C4 135°; C2-N3-C4-O5 -8°; N3-C4-C6-N7 178°; C1-C2-C12-C13 -179°	1.32
4	C1-C2-N3-C4 91°; C2-N3-C4-O5 -1°; N3-C4-C6-N7 180°; C1-C2-C12-C13 -176°	1.75

C[C@H](NC(=O)c1ncncn1)[C@@H]1CCC[C@@H](C#N)S1

conformer	shape	ΔE (kcal/mol)
1	C1-C2-N3-C4 134°; C2-N3-C4-O5 1°; N3-C4-C6-N7 -179°; C1-C2-C12-C13 -175°; C2 on C12 equatorial; C17 on C16 axial	0.00
2	C1-C2-N3-C4 84°; C2-N3-C4-O5 2°; N3-C4-C6-N7 -179°; C1-C2-C12-C13 -172°; C2 on C12 equatorial; C17 on C16 axial	0.39
3	C1-C2-N3-C4 77°; C2-N3-C4-O5 -2°; N3-C4-C6-N7 179°; C1-C2-C12-C13 -62°; C2 on C12 equatorial; C17 on C16 axial	0.93
4	C1-C2-N3-C4 138°; C2-N3-C4-O5 -9°; N3-C4-C6-N7 -6°; C1-C2-C12-C13 -65°; C2 on C12 axial; C17 on C16 equatorial	1.53
5	C1-C2-N3-C4 156°; C2-N3-C4-O5 0°; N3-C4-C6-N7 -180°; C1-C2-C12-C13 56°; C2 on C12 equatorial; C17 on C16 axial	1.82

CC(=O)c1ccnc([C@H]2CO2)n1

conformer	shape	ΔE (kcal/mol)
1	C1-C2-C4-C5 -179°; N7-C8-C9-C10 151°	0.00
2	C1-C2-C4-C5 -179°; N7-C8-C9-C10 -24°	0.22
3	C1-C2-C4-C5 15°; N7-C8-C9-C10 157°	5.47
4	C1-C2-C4-C5 -11°; N7-C8-C9-C10 -26°	5.53

CC(=O)N[C@H]1SCC[C@H]2[C@H]1NC[C@@H]2C(=O)O[C@@H]1CO1

conformer	shape	ΔE (kcal/mol)
1	C1-C2-N4-C5 172°; C2-N4-C5-S6 81°; C12-C13-C14-O15 -108°; C13-C14-O16-C17 -175°; C14-O16-C17-C18 161°; N4 on C5 axial; C13 on C9 equatorial; N11 on C10 equatorial	0.00
2	C1-C2-N4-C5 173°; C2-N4-C5-S6 80°; C12-C13-C14-O15 -9°; C13-C14-O16-C17 178°; C14-O16-C17-C18 -97°; N4 on C5 axial; C13 on C9 equatorial; N11 on C10 equatorial	0.87
3	C1-C2-N4-C5 171°; C2-N4-C5-S6 80°; C12-C13-C14-O15 -30°; C13-C14-O16-C17 178°; C14-O16-C17-C18 -100°; N4 on C5 axial; C13 on C9 equatorial; N11 on C10 equatorial	0.93
4	C1-C2-N4-C5 179°; C2-N4-C5-S6 145°; C12-C13-C14-O15 0°; C13-C14-O16-C17 179°; C14-O16-C17-C18 -95°; N4 on C5 axial; C13 on C9 equatorial; N11 on C10 equatorial	1.09
5	C1-C2-N4-C5 174°; C2-N4-C5-S6 146°; C12-C13-C14-O15 -116°; C13-C14-O16-C17 -177°; C14-O16-C17-C18 -109°; N4 on C5 axial; C13 on C9 equatorial; N11 on C10 equatorial	1.09

CC(=O)N[C@H]1SCC[C@@H]2[C@H]1NC[C@@H]2C(=O)O[C@@H]1CO1

conformer	shape	ΔE (kcal/mol)
1	C1-C2-N4-C5 -178°; C2-N4-C5-S6 94°; C12-C13-C14-O15 -16°; C13-C14-O16-C17 180°; C14-O16-C17-C18 161°; N4 on C5 equatorial; C13 on C9 equatorial; N11 on C10 axial	0.00
2	C1-C2-N4-C5 -177°; C2-N4-C5-S6 94°; C12-C13-C14-O15 -17°; C13-C14-O16-C17 180°; C14-O16-C17-C18 -106°; N4 on C5 equatorial; C13 on C9 equatorial; N11 on C10 axial	0.80
3	C1-C2-N4-C5 -175°; C2-N4-C5-S6 107°; C12-C13-C14-O15 164°; C13-C14-O16-C17 -174°; C14-O16-C17-C18 159°; N4 on C5 equatorial; C13 on C9 equatorial; N11 on C10 axial	3.79
4	C1-C2-N4-C5 -176°; C2-N4-C5-S6 109°; C12-C13-C14-O15 -8°; C13-C14-O16-C17 180°; C14-O16-C17-C18 -102°; N4 on C5 equatorial; C13 on C9 equatorial; N11 on C10 axial	3.85
5	C1-C2-N4-C5 -174°; C2-N4-C5-S6 108°; C12-C13-C14-O15 -152°; C13-C14-O16-C17 179°; C14-O16-C17-C18 -101°; N4 on C5 equatorial; C13 on C9 equatorial; N11 on C10 axial	4.75